# Geometry (computed, isolated molecules, Å, at the energy minimum)

## COC(=O)c1cccc(C(=O)NCF)c1, C10H10FNO3

Rotational constants (GHz): 1.100, 0.290, 0.234

25
C10H10FNO3
N 1.247 -1.922 -1.991
H -0.268 -1.185 0.068
H 0.986 -2.229 -1.073
H -0.549 2.818 1.470
H 1.355 2.007 -2.295
H 2.128 -2.415 -3.766
H -2.450 1.560 4.673
H 0.617 3.633 -0.561
F 0.431 -3.454 -3.516
C 0.436 2.577 -0.429
C -1.156 0.211 2.066
H -3.112 0.145 3.807
H 2.136 -3.705 -2.510
C -2.210 0.680 4.089
C -0.218 2.125 0.712
C 1.575 -2.894 -2.965
C 0.854 1.676 -1.397
O -1.357 -0.965 2.246
C -0.455 0.762 0.875
H -1.559 0.012 4.647
C 1.110 -0.598 -2.322
C -0.032 -0.143 -0.095
C 0.630 0.308 -1.231
O -1.537 1.167 2.923
O 1.396 -0.174 -3.423

## CC(C)/C(=C/S(C)(=O)=O)C1CC1, C9H16O2S

Rotational constants (GHz): 1.145, 0.582, 0.472

28
C9H16O2S
H 2.899 -3.127 -0.008
H -1.198 2.415 -2.356
H -0.302 0.916 -2.627
O 2.385 -1.057 1.805
C 0.046 0.239 0.055
H -1.247 2.169 1.403
C -0.556 -0.739 0.992
C -1.951 -0.583 1.543
H -0.002 2.980 0.458
S 2.561 -0.867 0.393
H -2.532 0.280 1.259
C 1.355 0.235 -0.245
H 1.167 -2.696 -0.130
H -2.067 -1.430 -0.495
C -1.692 -1.620 0.500
H -1.856 0.836 -0.656
C -0.437 1.753 -1.944
C 2.181 -2.406 -0.393
H 0.495 2.316 -1.905
H 2.292 -2.289 -1.467
O 3.825 -0.417 -0.112
H 1.791 0.928 -0.950
C -0.967 2.477 0.397
H -1.705 3.191 0.034
H -2.096 -0.910 2.561
H 0.144 -1.217 1.658
C -0.863 1.283 -0.558
H -1.670 -2.659 0.791

## CC(C)/C(=C\S(C)(=O)=O)C1CC1, C9H16O2S

Rotational constants (GHz): 1.133, 0.589, 0.479

28
C9H16O2S
H 1.703 -2.914 -0.004
H 0.657 -2.425 1.334
H 2.118 -1.334 -1.931
O 0.145 1.850 3.342
O 1.616 -0.004 2.588
C 1.160 -0.860 -1.720
H -1.433 1.133 1.442
C 1.760 2.273 1.362
C -2.867 0.261 -0.623
C -1.954 0.522 -1.783
H -0.045 -2.907 -0.220
H -1.645 -1.515 -1.026
C -1.568 -0.481 -0.717
H -2.226 0.146 -2.757
H 2.186 1.772 0.497
H -2.972 1.040 0.116
H 1.709 -0.481 0.312
H 1.134 3.110 1.065
H 2.546 2.605 2.037
H -3.765 -0.309 -0.804
C 0.876 -0.933 -0.221
H -1.411 1.455 -1.781
H 1.205 0.171 -2.071
C -0.393 -0.196 0.148
S 0.781 1.123 2.282
C -0.500 0.658 1.176
H 0.396 -1.377 -2.299
C 0.786 -2.384 0.254

## NCCCc1cccc(C=O)c1, C10H13NO

Rotational constants (GHz): 1.467, 0.584, 0.455

25
C10H13NO
C 1.664 1.273 -0.865
H 0.798 -1.979 2.714
C 0.692 0.934 0.073
C 3.038 1.556 -0.402
H 0.233 -1.803 0.439
H -0.735 -1.769 3.195
H -0.220 1.123 -3.670
C 1.343 1.343 -2.221
C -1.657 0.248 0.683
H -2.611 -1.503 1.487
O 3.959 1.851 -1.130
H -0.741 -3.081 1.153
C -0.922 0.730 -1.680
H 2.115 1.610 -2.929
H 0.952 0.872 1.123
C -1.820 -1.273 0.768
C -0.617 0.658 -0.322
N -0.071 -1.523 2.471
H -1.935 0.522 -2.005
C 0.046 1.070 -2.624
H -2.616 0.692 0.412
H -1.381 0.630 1.665
H 3.185 1.480 0.690
C -0.549 -2.003 1.173
H -2.151 -1.660 -0.199

## O=C(O)[C@@H]1CCC[C@@H](S)N1, C6H11NO2S

Rotational constants (GHz): 1.885, 0.768, 0.644

21
C6H11NO2S
H -0.711 -0.424 -1.272
H -1.027 1.950 1.529
H -0.713 -3.919 -0.734
N -0.914 0.038 0.787
H 2.675 0.807 -0.285
H 1.334 1.108 -1.375
H -1.904 -0.131 0.899
O -0.241 -3.083 -0.835
O -1.951 -2.440 0.459
H -2.541 2.191 -0.481
C 1.591 0.736 -0.380
H 1.495 -1.137 0.691
C 1.146 -0.718 -0.255
C 0.924 1.604 0.683
C -0.948 -2.167 -0.147
H 1.179 2.655 0.545
C -0.591 1.434 0.679
C -0.376 -0.779 -0.283
S -1.255 2.296 -0.832
H 1.274 1.299 1.671
H 1.556 -1.319 -1.064

## CC(=O)N[C@@]1(O)NCC[C@@](C=O)(P(C)C)[C@@H]1C(=O)c1nnnn1C, C13H21N6O4P

Rotational constants (GHz): 0.291, 0.202, 0.158

45
C13H21N6O4P
N -1.457 2.145 3.813
C 1.380 0.194 -1.895
C 0.011 0.303 0.271
C 0.703 1.401 1.069
N 1.943 -1.185 -0.001
H 1.850 3.758 4.307
H -3.737 0.180 -1.886
H -2.241 -0.206 -4.277
C 0.675 -1.033 0.672
H -1.014 0.262 0.638
C -1.381 0.251 -3.789
H 1.121 -1.878 2.315
H -0.488 -0.100 -4.301
C 1.828 -1.186 -1.452
O 0.944 -3.629 1.579
C -0.192 2.066 -1.507
N -0.413 2.824 4.177
O 1.746 1.919 0.740
H 2.377 -2.035 0.338
H -1.437 -4.885 1.215
C 0.049 0.606 -1.245
H -0.934 -2.015 -0.359
H -2.950 0.510 -0.345
H -1.464 1.332 -3.894
H 2.810 -1.402 -1.868
H 1.298 0.236 -2.983
C 0.007 -3.390 0.818
N -1.230 1.509 2.648
H 1.945 3.991 2.539
O 0.880 -0.976 2.048
H -1.660 -4.115 -0.368
N 0.518 2.639 3.234
P -1.404 -0.315 -2.042
C 0.004 1.825 2.301
H 1.134 -1.953 -1.826
O -0.739 2.824 -0.740
C 1.820 3.270 3.340
H 2.142 0.910 -1.586
H -0.334 -5.269 -0.099
H 0.139 2.413 -2.502
H 2.596 2.515 3.264
N -0.254 -2.140 0.377
C -0.925 -4.473 0.348
C -2.853 0.621 -1.424
H -2.815 1.683 -1.662